**Vibrations (computed, gas phase, harmonic)**

**COC[P@](C)[C@@]1(NCc2ccc(N)c(C)c2)C[C@@H](SC)[C@H](Cl)CS1, C17H28ClN2OPS2**

Frequencies (harmonic, cm-1): 17, 22, 34, 40, 48, 52, 59, 79, 94, 107, 126, 134, 151, 157, 178, 184, 186, 194, 198, 209, 231, 232, 234, 247, 269, 281, 295, 305, 320, 327, 335, 355, 360, 361, 404, 438, 445, 445, 454, 465, 480, 538, 565, 602, 620, 654, 673, 693, 710, 718, 736, 743, 756, 765, 784, 801, 819, 845, 856, 877, 899, 904, 908, 946, 952, 958, 970, 977, 980, 985, 1013, 1035, 1052, 1060, 1072, 1091, 1117, 1123, 1136, 1164, 1173, 1184, 1184, 1189, 1212, 1216, 1240, 1261, 1265, 1269, 1297, 1307, 1310, 1313, 1320, 1329, 1336, 1350, 1355, 1368, 1378, 1383, 1415, 1449, 1463, 1464, 1472, 1476, 1478, 1480, 1485, 1491, 1493, 1494, 1497, 1509, 1514, 1518, 1551, 1637, 1656, 1676, 2980, 2996, 3002, 3017, 3031, 3041, 3042, 3043, 3054, 3058, 3076, 3078, 3100, 3108, 3116, 3120, 3121, 3126, 3128, 3130, 3139, 3142, 3149, 3164, 3186, 3526, 3562, 3664
Zero-point energy: 1136.5 kJ/mol
Entropy at 298.15 K (vibrations below 60 cm^-1 counted as 60): 757.9 J/(mol K)
Rotational constants (GHz): 0.199, 0.121, 0.090

**NC[C@H]1CCC(=O)[C@H](C(F)(F)F)C1, C8H12F3NO**

Frequencies (harmonic, cm-1): 45, 61, 88, 115, 144, 196, 211, 231, 255, 290, 335, 378, 398, 435, 481, 510, 538, 563, 581, 714, 739, 762, 810, 831, 863, 899, 944, 968, 1007, 1028, 1054, 1076, 1104, 1138, 1149, 1158, 1188, 1202, 1234, 1266, 1280, 1287, 1304, 1332, 1338, 1349, 1367, 1389, 1399, 1416, 1431, 1480, 1494, 1507, 1518, 1662, 1776, 2982, 3018, 3026, 3038, 3050, 3058, 3082, 3094, 3121, 3126, 3505, 3592
Zero-point energy: 532.4 kJ/mol
Entropy at 298.15 K (vibrations below 60 cm^-1 counted as 60): 462.1 J/(mol K)
Rotational constants (GHz): 1.066, 0.642, 0.477

**NC[C@H]1CCC(=O)[C@@H](C(F)(F)F)C1, C8H12F3NO**

Frequencies (harmonic, cm-1): 58, 71, 93, 123, 141, 181, 208, 233, 249, 275, 327, 335, 399, 442, 461, 518, 531, 565, 594, 702, 715, 776, 818, 849, 862, 907, 946, 984, 1008, 1017, 1073, 1082, 1092, 1124, 1138, 1159, 1175, 1193, 1222, 1261, 1278, 1301, 1310, 1328, 1335, 1350, 1351, 1386, 1406, 1426, 1432, 1479, 1499, 1511, 1518, 1662, 1788, 2981, 2986, 3023, 3034, 3036, 3052, 3062, 3098, 3117, 3124, 3507, 3593
Zero-point energy: 531.6 kJ/mol
Entropy at 298.15 K (vibrations below 60 cm^-1 counted as 60): 463.0 J/(mol K)
Rotational constants (GHz): 1.384, 0.486, 0.398

**NC(=O)C/C=C/CC=O, C6H9NO2**

Frequencies (harmonic, cm-1): 53, 62, 87, 115, 158, 246, 288, 350, 384, 413, 497, 556, 600, 661, 717, 763, 841, 876, 903, 934, 992, 1006, 1098, 1103, 1118, 1197, 1240, 1300, 1326, 1345, 1360, 1374, 1414, 1457, 1474, 1634, 1725, 1761, 1771, 2951, 3031, 3058, 3077, 3123, 3141, 3152, 3560, 3711
Zero-point energy: 382.8 kJ/mol
Entropy at 298.15 K (vibrations below 60 cm^-1 counted as 60): 411.2 J/(mol K)
Rotational constants (GHz): 3.335, 0.887, 0.725

**CN(C)/C=C/C(=O)CCF, C7H12FNO**

Frequencies (harmonic, cm-1): 38, 59, 84, 104, 107, 144, 178, 202, 224, 267, 323, 367, 397, 458, 562, 572, 714, 782, 812, 872, 969, 1007, 1030, 1077, 1087, 1094, 1121, 1132, 1157, 1169, 1227, 1256, 1312, 1318, 1337, 1389, 1426, 1449, 1459, 1475, 1477, 1494, 1496, 1521, 1526, 1538, 1647, 1725, 3008, 3014, 3044, 3085, 3087, 3091, 3093, 3140, 3145, 3145, 3177, 3203
Zero-point energy: 486.9 kJ/mol
Entropy at 298.15 K (vibrations below 60 cm^-1 counted as 60): 453.9 J/(mol K)
Rotational constants (GHz): 4.192, 0.437, 0.401

**CCc1cccc2ccc(CO)cc12, C13H14O**

Frequencies (harmonic, cm-1): 42, 75, 94, 123, 180, 182, 213, 241, 297, 318, 351, 378, 440, 441, 484, 519, 531, 575, 594, 682, 717, 742, 766, 794, 807, 850, 864, 901, 908, 920, 976, 982, 988, 991, 1035, 1068, 1088, 1098, 1110, 1164, 1183, 1203, 1223, 1232, 1268, 1287, 1289, 1350, 1359, 1386, 1410, 1413, 1414, 1423, 1481, 1497, 1503, 1506, 1515, 1518, 1549, 1631, 1646, 1678, 3024, 3039, 3046, 3085, 3094, 3118, 3121, 3169, 3174, 3179, 3183, 3194, 3200, 3831
Zero-point energy: 621.7 kJ/mol
Entropy at 298.15 K (vibrations below 60 cm^-1 counted as 60): 459.7 J/(mol K)
Rotational constants (GHz): 1.065, 0.517, 0.367